Computed positions (Å), a relaxed molecule. Atoms in the order of the SMILES, hydrogens last

CC#CC[C@@H](O)c1ccc(N)cc1

26
CC#CC[C@@H](O)c1ccc(N)cc1
C 2.54 4.80 -0.52
C 2.05 3.48 -0.17
C 1.66 2.38 0.16
C 1.13 1.05 0.46
C -0.14 0.77 -0.36
O 0.14 0.90 -1.75
C -0.66 -0.61 -0.09
C -1.61 -0.83 0.90
C -2.06 -2.11 1.20
C -1.56 -3.21 0.51
N -1.96 -4.50 0.85
C -0.61 -2.99 -0.50
C -0.17 -1.71 -0.79
H 2.52 4.94 -1.60
H 1.93 5.58 -0.07
H 3.56 4.94 -0.19
H 1.87 0.28 0.22
H 0.89 0.96 1.52
H -0.90 1.50 -0.07
H 0.61 1.72 -1.86
H -2.02 0.02 1.44
H -2.80 -2.25 1.98
H -1.88 -5.17 0.09
H -2.87 -4.55 1.27
H -0.22 -3.84 -1.05
H 0.55 -1.56 -1.58

Bonds of each atom but hydrogen, with their lengths:
C1: C2 1.45, H14 1.09, H15 1.09, H16 1.08
C2: C1 1.45, C3 1.21
C3: C2 1.21, C4 1.46
C4: C3 1.46, C5 1.54, H17 1.09, H18 1.09
C5: C4 1.54, O6 1.42, C7 1.50, H19 1.09
O6: C5 1.42, H20 0.95
C7: C5 1.50, C8 1.39, C13 1.39
C8: C7 1.39, C9 1.39, H21 1.09
C9: C8 1.39, C10 1.39, H22 1.08
C10: C9 1.39, N11 1.39, C12 1.40
N11: C10 1.39, H23 1.02, H24 1.00
C12: C10 1.40, C13 1.38, H25 1.08
C13: C7 1.39, C12 1.38, H26 1.08

Angles: C1–C2–C3 178°, C2–C3–C4 176°, C3–C4–C5 111°, C4–C5–O6 110°, C4–C5–C7 111°, O6–C5–C7 109°, C5–C7–C8 121°, C5–C7–C13 121°, C8–C7–C13 118°, C7–C8–C9 121°, C8–C9–C10 120°, C9–C10–N11 121°, C9–C10–C12 118°, N11–C10–C12 121°, C10–C12–C13 121°, C7–C13–C12 121°

C5 [C@@H]: H19, O6, C7 clockwise seen from C4